Bond dissociation enthalpies, calculated (isolated molecules, 298.15 K, some bonds left out, ±2 kJ/mol)

Brc1cc(Cc2ccccc2)ccn1:

| bond | radicals formed | bond dissociation enthalpy (kJ/mol) |
| --- | --- | --- |
| C-Br | [Br] + [c]1cc(Cc2ccccc2)ccn1 | 325.2 |
| C-C | Brc1c[c]ccn1 + [CH2]c1ccccc1 | 381.8 |
| C-C | [CH2]c1ccnc(Br)c1 + [c]1ccccc1 | 384.0 |
| C-H | Brc1[c]c(Cc2ccccc2)ccn1 + [H] | 478.1 |
| C-H | Brc1cc([CH]c2ccccc2)ccn1 + [H] | 349.3 |
| C-H | Brc1cc(Cc2[c]cccc2)ccn1 + [H] | 471.9 |
| C-H | Brc1cc(Cc2c[c]ccc2)ccn1 + [H] | 471.6 |
| C-H | Brc1cc(Cc2cc[c]cc2)ccn1 + [H] | 473.0 |
| C-H | Brc1cc(Cc2ccccc2)[c]cn1 + [H] | 476.3 |
| C-H | Brc1cc(Cc2ccccc2)c[c]n1 + [H] | 453.0 |

Brc1ccnc(Br)c1:

| bond | radicals formed | bond dissociation enthalpy (kJ/mol) |
| --- | --- | --- |
| C-Br | [Br] + Brc1c[c]ccn1 | 338.3 |
| C-Br | Brc1c[c]ncc1 + [Br] | 322.4 |
| C-H | Brc1[c]cnc(Br)c1 + [H] | 483.1 |
| C-H | Brc1c[c]nc(Br)c1 + [H] | 453.8 |
| C-H | Brc1[c]c(Br)ncc1 + [H] | 483.5 |

Brc1ccnc(C2CC2)c1:

| bond | radicals formed | bond dissociation enthalpy (kJ/mol) |
| --- | --- | --- |
| C-Br | [Br] + [c]1ccnc(C2CC2)c1 | 333.2 |
| C-C | Brc1c[c]ncc1 + [CH]1CC1 | 459.0 |
| C-H | Brc1[c]cnc(C2CC2)c1 + [H] | 481.4 |
| C-H | Brc1c[c]nc(C2CC2)c1 + [H] | 440.9 |
| C-H | Brc1ccnc([C]2CC2)c1 + [H] | 417.3 |
| C-H | Brc1ccnc(C2[CH]C2)c1 + [H] | 454.0 |
| C-H | Brc1[c]c(C2CC2)ncc1 + [H] | 470.9 |

Brc1ccnc(Cc2ccccc2)c1:

| bond | radicals formed | bond dissociation enthalpy (kJ/mol) |
| --- | --- | --- |
| C-Br | [Br] + [c]1ccnc(Cc2ccccc2)c1 | 340.0 |
| C-C | Brc1c[c]ncc1 + [CH2]c1ccccc1 | 367.0 |
| C-C | [CH2]c1cc(Br)ccn1 + [c]1ccccc1 | 385.4 |
| C-H | Brc1[c]cnc(Cc2ccccc2)c1 + [H] | 480.8 |
| C-H | Brc1c[c]nc(Cc2ccccc2)c1 + [H] | 449.2 |
| C-H | Brc1ccnc([CH]c2ccccc2)c1 + [H] | 342.9 |
| C-H | Brc1ccnc(Cc2[c]cccc2)c1 + [H] | 471.3 |
| C-H | Brc1ccnc(Cc2c[c]ccc2)c1 + [H] | 470.8 |
| C-H | Brc1ccnc(Cc2cc[c]cc2)c1 + [H] | 472.3 |
| C-H | Brc1[c]c(Cc2ccccc2)ncc1 + [H] | 477.6 |

C#Cc1cc(-c2ccccc2)ccn1:

| bond | radicals formed | bond dissociation enthalpy (kJ/mol) |
| --- | --- | --- |
| C-C | [C]#C + [c]1cc(-c2ccccc2)ccn1 | 557.4 |
| C-C | C#Cc1c[c]ccn1 + [c]1ccccc1 | 493.9 |
| C-H | [C]#Cc1cc(-c2ccccc2)ccn1 + [H] | 554.0 |
| C-H | C#Cc1[c]c(-c2ccccc2)ccn1 + [H] | 475.8 |
| C-H | C#Cc1cc(-c2[c]cccc2)ccn1 + [H] | 471.6 |
| C-H | C#Cc1cc(-c2c[c]ccc2)ccn1 + [H] | 472.0 |
| C-H | C#Cc1cc(-c2cc[c]cc2)ccn1 + [H] | 473.1 |
| C-H | C#Cc1cc(-c2ccccc2)[c]cn1 + [H] | 474.8 |
| C-H | C#Cc1cc(-c2ccccc2)c[c]n1 + [H] | 449.6 |

C#Cc1cc(C(=O)O)ccn1:

| bond | radicals formed | bond dissociation enthalpy (kJ/mol) |
| --- | --- | --- |
| C-C | [C]#C + O=C(O)c1c[c]ncc1 | 557.4 |
| C-C | C#Cc1c[c]ccn1 + O=[C]O | 437.6 |
| C-O | C#Cc1cc([C]=O)ccn1 + [OH] | 462.0 |
| C-H | [C]#Cc1cc(C(=O)O)ccn1 + [H] | 559.8 |
| C-H | C#Cc1[c]c(C(=O)O)ccn1 + [H] | 481.8 |
| O-H | C#Cc1cc(C([O])=O)ccn1 + [H] | 462.9 |
| C-H | C#Cc1cc(C(=O)O)[c]cn1 + [H] | 481.2 |
| C-H | C#Cc1cc(C(=O)O)c[c]n1 + [H] | 451.5 |

C#Cc1cc(C(=O)OC)ccn1:

| bond | radicals formed | bond dissociation enthalpy (kJ/mol) |
| --- | --- | --- |
| C-C | [C]#C + COC(=O)c1c[c]ncc1 | 557.5 |
| C-C | C#Cc1c[c]ccn1 + CO[C]=O | 443.2 |
| C-O | C#Cc1cc([C]=O)ccn1 + C[O] | 426.2 |
| C-O | C#Cc1cc(C([O])=O)ccn1 + [CH3] | 373.0 |
| C-H | C#Cc1[c]c(C(=O)OC)ccn1 + [H] | 481.2 |
| C-H | C#Cc1cc(C(=O)O[CH2])ccn1 + [H] | 416.4 |
| C-H | C#Cc1cc(C(=O)OC)[c]cn1 + [H] | 480.7 |
| C-H | C#Cc1cc(C(=O)OC)c[c]n1 + [H] | 451.3 |

C#Cc1cc(C(C)(C)C)ccn1:

| bond | radicals formed | bond dissociation enthalpy (kJ/mol) |
| --- | --- | --- |
| C-C | [C]#C + CC(C)(C)c1c[c]ncc1 | 556.9 |
| C-C | C#Cc1c[c]ccn1 + C[C](C)C | 415.4 |
| C-C | C#Cc1cc([C](C)C)ccn1 + [CH3] | 319.0 |
| C-H | [C]#Cc1cc(C(C)(C)C)ccn1 + [H] | 552.8 |
| C-H | C#Cc1[c]c(C(C)(C)C)ccn1 + [H] | 471.4 |
| C-H | C#Cc1cc(C([CH2])(C)C)ccn1 + [H] | 427.9 |
| C-H | C#Cc1cc(C(C)(C)C)[c]cn1 + [H] | 470.4 |
| C-H | C#Cc1cc(C(C)(C)C)c[c]n1 + [H] | 448.3 |